Vibrations of CS[C@@]1(CN)OC[C@](O)(C(C)(C)C)C[C@@]1(N)CN, C12H27N3O2S (calculated, gas phase, harmonic)

Frequencies (harmonic, cm-1): 37, 59, 78, 113, 122, 131, 174, 187, 194, 202, 211, 224, 239, 249, 258, 261, 267, 287, 290, 309, 322, 347, 356, 369, 387, 388, 398, 417, 420, 449, 460, 488, 490, 526, 551, 571, 594, 610, 743, 780, 801, 823, 833, 844, 847, 892, 921, 950, 952, 958, 962, 967, 977, 984, 988, 999, 1022, 1042, 1044, 1064, 1066, 1100, 1120, 1121, 1138, 1142, 1194, 1199, 1222, 1239, 1264, 1274, 1278, 1290, 1312, 1329, 1338, 1346, 1360, 1372, 1394, 1398, 1404, 1423, 1428, 1438, 1472, 1473, 1490, 1492, 1498, 1501, 1504, 1510, 1515, 1518, 1524, 1532, 1534, 1648, 1653, 1658, 2998, 3000, 3031, 3032, 3037, 3050, 3052, 3057, 3062, 3091, 3096, 3097, 3104, 3107, 3114, 3134, 3137, 3143, 3150, 3158, 3336, 3491, 3493, 3517, 3583, 3590, 3613
Zero-point energy: 1055.2 kJ/mol
Entropy at 298.15 K (vibrations below 60 cm^-1 counted as 60): 597.2 J/(mol K)
Rotational constants (GHz): 0.645, 0.281, 0.262